**Conformers, computed (gas phase, atoms numbered as in the SMILES, hydrogens last, ±0.4 kJ/mol)**

NCOC(=O)OC[SiH3]

conformer	shape	energy above the lowest (kJ/mol)
1	H9-N1-C2-O3 -61°; N1-C2-O3-C4 -180°; C2-O3-C4-O5 0°; O3-C4-O6-C7 180°; C4-O6-C7-Si8 180°	0.00
2	H9-N1-C2-O3 -62°; N1-C2-O3-C4 179°; C2-O3-C4-O5 -1°; O3-C4-O6-C7 -179°; C4-O6-C7-Si8 87°	1.92
3	H9-N1-C2-O3 -61°; N1-C2-O3-C4 -180°; C2-O3-C4-O5 180°; O3-C4-O6-C7 180°; C4-O6-C7-Si8 180°	11.74
4	H9-N1-C2-O3 -61°; N1-C2-O3-C4 178°; C2-O3-C4-O5 -179°; O3-C4-O6-C7 180°; C4-O6-C7-Si8 -85°	13.61
5	H9-N1-C2-O3 62°; N1-C2-O3-C4 179°; C2-O3-C4-O5 0°; O3-C4-O6-C7 0°; C4-O6-C7-Si8 180°	14.20

CC[C@H]1C[C@H](/C=N/O)C[C@H]2NCC[C@@H](N[C@H]3CCCNCC3)[C@@H]12

conformer	shape	energy above the lowest (kJ/mol)
1	C1-C2-C3-C4 52°; C4-C5-C6-N7 120°; C6-N7-O8-H34 180°; C13-C14-N15-C16 -173°; C14-N15-C16-C17 61°; C2 on C3 axial; C6 on C5 equatorial; N11 on C10 axial; C14 on C23 equatorial; C9 on C10 equatorial; N15 on C14 equatorial; C3 on C23 axial	0.00
2	C1-C2-C3-C4 70°; C4-C5-C6-N7 117°; C6-N7-O8-H34 -180°; C13-C14-N15-C16 -103°; C14-N15-C16-C17 58°; C2 on C3 equatorial; C6 on C5 axial; N11 on C10 equatorial; C14 on C23 axial; C9 on C10 axial; N15 on C14 axial; C3 on C23 equatorial	4.20
3	C1-C2-C3-C4 52°; C4-C5-C6-N7 -120°; C6-N7-O8-H34 180°; C13-C14-N15-C16 -97°; C14-N15-C16-C17 70°; C2 on C3 axial; C6 on C5 equatorial; N11 on C10 axial; C14 on C23 equatorial; C9 on C10 equatorial; N15 on C14 equatorial; C3 on C23 axial	9.05
4	C1-C2-C3-C4 -53°; C4-C5-C6-N7 121°; C6-N7-O8-H34 180°; C13-C14-N15-C16 -63°; C14-N15-C16-C17 180°; C2 on C3 axial; C6 on C5 equatorial; N11 on C10 axial; C14 on C23 equatorial; C9 on C10 equatorial; N15 on C14 equatorial; C3 on C23 axial	12.03
5	C1-C2-C3-C4 66°; C4-C5-C6-N7 -132°; C6-N7-O8-H34 -180°; C13-C14-N15-C16 -64°; C14-N15-C16-C17 -44°; C2 on C3 equatorial; C6 on C5 axial; N11 on C10 equatorial; C14 on C23 axial; C9 on C10 axial; N15 on C14 axial; C3 on C23 equatorial	18.51

CC[C@H]1C[C@H](/C=N/O)C[C@@H]2NCC[C@H](N[C@H]3CCCNCC3)[C@H]12

conformer	shape	energy above the lowest (kJ/mol)
1	C1-C2-C3-C4 168°; C4-C5-C6-N7 120°; C6-N7-O8-H34 180°; C13-C14-N15-C16 82°; C14-N15-C16-C17 72°	0.00
2	C1-C2-C3-C4 61°; C4-C5-C6-N7 -120°; C6-N7-O8-H34 179°; C13-C14-N15-C16 57°; C14-N15-C16-C17 59°	4.05
3	C1-C2-C3-C4 76°; C4-C5-C6-N7 118°; C6-N7-O8-H34 179°; C13-C14-N15-C16 60°; C14-N15-C16-C17 52°	5.44
4	C1-C2-C3-C4 73°; C4-C5-C6-N7 0°; C6-N7-O8-H34 -179°; C13-C14-N15-C16 127°; C14-N15-C16-C17 66°	7.34
5	C1-C2-C3-C4 59°; C4-C5-C6-N7 -123°; C6-N7-O8-H34 -179°; C13-C14-N15-C16 58°; C14-N15-C16-C17 70°; hydrogen bond N15-H···N11 2.22 Å	9.08

N#CC[C@H]1CO1

conformer	shape	energy above the lowest (kJ/mol)
1	C2-C3-C4-C5 94°	0.00
2	C2-C3-C4-C5 -150°	2.79